**Enthalpies of isomers (calculated, isolated molecules, 298.15 K)**

**C11H10FN5O6 (±1.4 kJ/mol)**

| isomer | relative enthalpy (kJ/mol) |
| --- | --- |
| C[C@](F)(c1nonc1C(=O)O)[C@H](O)Nc1cnnc(C(=O)O)c1 | 0.0 |
| C[C@](F)(c1nonc1C(=O)O)[C@@H](O)Nc1cnnc(C(=O)O)c1 | 11.3 |

**C8H8O4 (±0.9 kJ/mol)**

| isomer | relative enthalpy (kJ/mol) |
| --- | --- |
| CC#C/C(O)=C/C(=O)CC(=O)O | 0.0 |
| CC#C/C(O)=C\C(=O)CC(=O)O | 31.1 |

**C10H22N2 (±0.9 kJ/mol)**

| isomer | relative enthalpy (kJ/mol) |
| --- | --- |
| CC(C)(C)[C@H]1CCC[C@@H](CN)N1 | 0.0 |
| CC(C)(C)[C@H]1CCC[C@H](CN)N1 | 12.2 |

**C6H12ClN3 (±1.9 kJ/mol)**

| isomer | relative enthalpy (kJ/mol) |
| --- | --- |
| Cl[C@H]1CN[C@@H]2NCNC[C@@H]21 | 0.0 |
| CN(C)[C@](N)(C#N)CCCl | 29.8 |

**C15H22N4O3SSi (±1.4 kJ/mol)**

| isomer | relative enthalpy (kJ/mol) |
| --- | --- |
| C[Si](C)(C)[C@H]1C[C@@]2(C(N)=O)OCC[C@]2(CC(=O)c2ncncn2)S1 | 86.3 |
| C[Si](C)(C)[C@H]1C[C@]2(C(N)=O)OCC[C@@]2(CC(=O)c2ncncn2)S1 | 89.1 |
| C[Si](C)(C)[C@H]1C[C@@]2(C(N)=O)OCC[C@@]2(CC(=O)c2ncncn2)S1 | 14.5 |
| C[Si](C)(C)[C@H]1C[C@]2(C(N)=O)OCC[C@]2(CC(=O)c2ncncn2)S1 | 0.0 |

**C6H12BrNO (±1.7 kJ/mol)**

| isomer | relative enthalpy (kJ/mol) |
| --- | --- |
| CC(=O)N[C@H](C)CCBr | 19.8 |
| CC(=O)NC(C)(C)CBr | 9.2 |
| CC(=O)NCC(C)(C)Br | 0.0 |
| CC(C)(C)/C(CBr)=N/O | 215.0 |
| CC(=O)NCC[C@H](C)Br | 14.3 |